# Reaction enthalpies from bond strengths, calculated (gas phase, 298.15 K, bond dissociation enthalpies in kJ/mol, ±2 kJ/mol)

NCC=NOC(=O)CC(=O)O + C → CCC=NOC(=O)CC(=O)O + N
Broken: C-N in NCC=NOC(=O)CC(=O)O 303.2, C-H in C 438.0
Formed: C-C in CCC=NOC(=O)CC(=O)O 323.4, N-H in N 448.6
ΔH = 741.2 - 772.0 = -30.8 kJ/mol